# Geometry and vibrations, calculated (isolated molecules, Å, at the energy minimum)

## C[C@H]1[C@H](CCO)[C@H]2[C@@H]1C[C@H](C)SC[C@H]2C, C13H24OS

Harmonic vibrations (cm^-1): 57, 60, 95, 105, 144, 151, 159, 193, 198, 214, 223, 248, 251, 262, 267, 290, 326, 344, 364, 372, 415, 429, 444, 562, 598, 624, 642, 686, 726, 749, 794, 815, 870, 887, 913, 916, 940, 942, 998, 1011, 1025, 1037, 1046, 1071, 1081, 1093, 1104, 1116, 1123, 1142, 1150, 1164, 1175, 1210, 1212, 1226, 1240, 1270, 1275, 1280, 1290, 1301, 1307, 1320, 1327, 1339, 1353, 1366, 1376, 1388, 1397, 1403, 1411, 1412, 1422, 1428, 1446, 1465, 1488, 1492, 1498, 1500, 1503, 1507, 1508, 1513, 1523, 2983, 2998, 3005, 3006, 3015, 3023, 3031, 3033, 3036, 3040, 3042, 3048, 3050, 3074, 3086, 3089, 3098, 3099, 3100, 3107, 3126, 3130, 3158, 3843
Zero-point energy: 9.598 eV
Entropy at 298.15 K (vibrations below 60 cm^-1 counted as 60): 535.5 J/(mol K)
Rotational constants (GHz): 0.807, 0.343, 0.282

39
C[C@H]1[C@H](CCO)[C@H]2[C@@H]1C[C@H](C)SC[C@H]2C C13H24OS
C 2.60 -0.44 -1.80
C 1.57 -0.17 -0.73
C 0.65 1.07 -0.87
C 1.06 2.43 -0.36
C 0.03 3.49 -0.70
O 0.41 4.79 -0.30
C -0.51 0.24 -0.24
C 0.29 -1.03 -0.67
C 0.29 -2.34 0.09
C -1.10 -2.87 0.47
C -2.10 -2.82 -0.68
S -1.75 -2.15 2.00
C -2.05 -0.41 1.62
C -0.84 0.45 1.24
C 0.29 0.30 2.26
H 3.09 -1.41 -1.64
H 2.13 -0.46 -2.78
H 3.38 0.32 -1.81
H 2.04 -0.16 0.26
H 0.42 1.16 -1.94
H 2.01 2.72 -0.82
H 1.22 2.42 0.72
H -0.11 3.54 -1.78
H -0.94 3.22 -0.27
H 0.55 4.79 0.65
H -1.45 0.36 -0.78
H -0.00 -1.23 -1.71
H 0.77 -3.10 -0.55
H 0.90 -2.27 0.99
H -0.98 -3.91 0.77
H -3.03 -3.31 -0.40
H -1.69 -3.33 -1.56
H -2.33 -1.80 -0.97
H -2.48 -0.04 2.56
H -2.82 -0.33 0.86
H -1.20 1.49 1.31
H 1.12 0.97 2.05
H 0.66 -0.72 2.30
H -0.09 0.55 3.25

## C[C@H]1[C@H](CCO)[C@@H]2[C@@H]1C[C@@H](C)SC[C@@H]2C, C13H24OS

Harmonic vibrations (cm^-1): 37, 63, 79, 111, 119, 137, 174, 183, 196, 220, 223, 249, 262, 270, 285, 291, 328, 336, 374, 394, 422, 444, 464, 489, 553, 560, 593, 658, 756, 800, 830, 855, 885, 897, 907, 925, 941, 965, 979, 992, 1029, 1048, 1056, 1074, 1089, 1096, 1112, 1116, 1131, 1140, 1151, 1157, 1173, 1192, 1203, 1212, 1229, 1250, 1260, 1271, 1279, 1288, 1309, 1321, 1341, 1354, 1356, 1370, 1376, 1382, 1386, 1399, 1411, 1412, 1417, 1420, 1449, 1462, 1476, 1480, 1498, 1501, 1502, 1505, 1505, 1516, 1518, 2994, 2999, 3004, 3014, 3018, 3022, 3023, 3024, 3025, 3030, 3034, 3035, 3044, 3049, 3066, 3089, 3094, 3095, 3096, 3099, 3108, 3122, 3126, 3839
Zero-point energy: 9.578 eV
Entropy at 298.15 K (vibrations below 60 cm^-1 counted as 60): 537.4 J/(mol K)
Rotational constants (GHz): 0.809, 0.348, 0.282

39
C[C@H]1[C@H](CCO)[C@@H]2[C@@H]1C[C@@H](C)SC[C@@H]2C C13H24OS
C -2.64 -1.05 1.26
C -1.60 -0.04 0.84
C -0.22 -0.06 1.53
C 0.02 0.86 2.71
C 1.45 0.81 3.23
O 1.82 -0.48 3.70
C 0.42 0.29 0.16
C -0.88 -0.21 -0.51
C -1.41 0.55 -1.71
C -0.58 0.44 -2.98
C -1.18 1.27 -4.10
S 1.15 0.97 -2.78
C 1.83 -0.40 -1.81
C 1.77 -0.26 -0.28
C 2.12 -1.61 0.34
H -2.23 -2.06 1.21
H -3.52 -1.01 0.61
H -2.97 -0.88 2.28
H -2.01 0.97 0.89
H 0.03 -1.09 1.80
H -0.67 0.61 3.53
H -0.21 1.89 2.41
H 2.15 1.04 2.42
H 1.59 1.56 4.01
H 1.27 -0.68 4.46
H 0.43 1.38 0.06
H -0.79 -1.28 -0.74
H -2.43 0.21 -1.93
H -1.48 1.61 -1.44
H -0.54 -0.61 -3.29
H -2.22 0.98 -4.27
H -1.16 2.33 -3.84
H -0.63 1.14 -5.03
H 2.86 -0.52 -2.13
H 1.29 -1.30 -2.11
H 2.54 0.46 0.01
H 3.05 -1.98 -0.07
H 2.22 -1.54 1.42
H 1.34 -2.34 0.12

## C[C@H]1[C@@H](CCO)[C@H]2[C@@H]1C[C@H](C)SC[C@@H]2C, C13H24OS

Harmonic vibrations (cm^-1): 37, 54, 80, 116, 134, 148, 169, 190, 192, 219, 230, 235, 252, 263, 285, 316, 337, 345, 358, 370, 386, 436, 488, 518, 582, 613, 630, 673, 761, 782, 810, 850, 878, 899, 914, 920, 939, 956, 967, 1004, 1014, 1024, 1055, 1062, 1076, 1092, 1099, 1104, 1132, 1145, 1147, 1168, 1178, 1188, 1201, 1217, 1244, 1258, 1266, 1276, 1290, 1304, 1311, 1317, 1329, 1342, 1348, 1356, 1378, 1390, 1393, 1404, 1407, 1409, 1413, 1418, 1421, 1465, 1477, 1486, 1499, 1500, 1503, 1506, 1507, 1510, 1513, 3002, 3006, 3014, 3018, 3024, 3026, 3027, 3031, 3032, 3035, 3040, 3044, 3052, 3072, 3076, 3081, 3100, 3101, 3101, 3103, 3109, 3110, 3129, 3852
Zero-point energy: 9.588 eV
Entropy at 298.15 K (vibrations below 60 cm^-1 counted as 60): 535.3 J/(mol K)
Rotational constants (GHz): 0.782, 0.364, 0.289

39
C[C@H]1[C@@H](CCO)[C@H]2[C@@H]1C[C@H](C)SC[C@@H]2C C13H24OS
C -2.86 1.26 0.75
C -1.55 0.51 0.91
C -1.29 -0.79 0.11
C -2.08 -0.93 -1.18
C -1.67 -2.13 -2.01
O -1.96 -3.37 -1.38
C 0.18 -0.31 -0.12
C -0.27 1.12 0.31
C 0.55 2.01 1.23
C 1.98 2.32 0.75
C 2.06 2.66 -0.73
S 3.17 1.04 1.26
C 2.65 -0.44 0.37
C 1.26 -1.01 0.70
C 1.27 -2.50 0.39
H -3.06 1.49 -0.30
H -3.70 0.68 1.13
H -2.83 2.21 1.29
H -1.38 0.31 1.97
H -1.39 -1.69 0.70
H -1.95 -0.03 -1.79
H -3.15 -1.01 -0.95
H -2.24 -2.14 -2.95
H -0.61 -2.07 -2.27
H -1.33 -3.49 -0.67
H 0.48 -0.37 -1.17
H -0.53 1.68 -0.59
H 0.61 1.56 2.22
H 0.02 2.95 1.34
H 2.34 3.17 1.33
H 1.81 1.80 -1.35
H 1.36 3.46 -0.97
H 3.07 2.98 -0.99
H 3.41 -1.16 0.66
H 2.74 -0.29 -0.70
H 1.07 -0.87 1.77
H 1.46 -2.68 -0.67
H 0.32 -2.97 0.65
H 2.05 -3.01 0.96

## CC(C)(C)c1ccoc1S(=O)(=O)C1CCCCCC1, C15H24O3S

Harmonic vibrations (cm^-1): 31, 37, 56, 67, 92, 148, 154, 168, 179, 207, 219, 220, 256, 273, 285, 288, 308, 320, 326, 336, 354, 371, 379, 394, 425, 444, 474, 511, 521, 558, 590, 623, 649, 710, 735, 773, 784, 827, 842, 843, 880, 881, 894, 906, 925, 953, 957, 970, 982, 1020, 1022, 1039, 1059, 1061, 1062, 1079, 1102, 1134, 1147, 1158, 1183, 1189, 1201, 1213, 1222, 1236, 1249, 1263, 1266, 1287, 1314, 1315, 1318, 1352, 1373, 1378, 1380, 1393, 1396, 1399, 1401, 1406, 1408, 1412, 1431, 1485, 1489, 1491, 1492, 1497, 1497, 1501, 1502, 1506, 1513, 1514, 1520, 1538, 1600, 3015, 3019, 3020, 3028, 3030, 3033, 3034, 3039, 3048, 3061, 3067, 3069, 3076, 3078, 3094, 3097, 3099, 3102, 3109, 3114, 3144, 3148, 3268, 3289
Zero-point energy: 10.180 eV
Entropy at 298.15 K (vibrations below 60 cm^-1 counted as 60): 582.6 J/(mol K)
Rotational constants (GHz): 0.547, 0.239, 0.228

43
CC(C)(C)c1ccoc1S(=O)(=O)C1CCCCCC1 C15H24O3S
C 3.15 -0.54 2.75
C 2.64 -0.09 1.37
C 2.03 -1.31 0.67
C 3.83 0.42 0.56
C 1.62 1.02 1.54
C 1.37 1.71 2.78
C 0.43 2.65 2.53
O 0.06 2.62 1.23
C 0.79 1.63 0.64
S 0.41 1.43 -1.06
O 1.55 0.83 -1.69
O -0.10 2.68 -1.54
C -0.92 0.23 -1.07
C -2.06 0.70 -0.17
C -3.40 0.01 -0.44
C -3.34 -1.49 -0.70
C -3.12 -1.83 -2.18
C -1.75 -1.49 -2.74
C -1.28 -0.04 -2.54
H 2.33 -0.89 3.38
H 3.67 0.27 3.26
H 3.85 -1.36 2.62
H 1.76 -1.08 -0.35
H 2.75 -2.12 0.66
H 1.14 -1.66 1.21
H 3.53 0.73 -0.44
H 4.58 -0.36 0.47
H 4.30 1.28 1.06
H 1.84 1.52 3.73
H -0.06 3.39 3.14
H -0.45 -0.67 -0.66
H -1.77 0.53 0.87
H -2.19 1.78 -0.29
H -4.04 0.21 0.42
H -3.90 0.49 -1.29
H -4.28 -1.94 -0.39
H -2.56 -1.95 -0.09
H -3.89 -1.30 -2.76
H -3.30 -2.90 -2.33
H -1.00 -2.15 -2.30
H -1.75 -1.70 -3.81
H -2.04 0.67 -2.87
H -0.40 0.12 -3.16